A relaxed molecule, computed positions (Å). Atoms in the order of the SMILES, hydrogens last

Cc1ccc(N(B(O)O)C(=O)O)cc1:

atom x y z
C1 1.885 -0.343 3.413
C2 1.160 -0.208 2.104
C3 1.156 -1.252 1.179
C4 0.511 -1.123 -0.044
C5 -0.143 0.060 -0.356
N6 -0.832 0.188 -1.612
B7 -2.183 -0.361 -1.766
O8 -2.697 -0.982 -0.671
O9 -2.879 -0.262 -2.919
C10 -0.219 0.824 -2.654
O11 -0.711 0.999 -3.756
O12 1.016 1.251 -2.358
C13 -0.159 1.107 0.554
C14 0.492 0.970 1.774
H15 2.932 -0.056 3.307
H16 1.859 -1.370 3.772
H17 1.441 0.297 4.173
H18 1.659 -2.179 1.420
H19 0.505 -1.938 -0.754
H20 -3.579 -1.317 -0.850
H21 -2.347 0.211 -3.579
H22 1.339 1.673 -3.163
H23 -0.683 2.020 0.307
H24 0.474 1.789 2.480